**Computed conformers (isolated molecules, atoms numbered as in the SMILES, hydrogens last, ±0.4 kJ/mol)**

COC(=O)/C=N/OC(=O)CC(N)=O:

conformer,shape,relative energy (kJ/mol)
1,C1-O2-C3-O4 0°; O2-C3-C5-N6 -1°; C5-N6-O7-C8 -179°; N6-O7-C8-O9 2°; O7-C8-C10-C11 -145°; hydrogen bond N12-H···O9 2.02 Å,0.00
2,C1-O2-C3-O4 0°; O2-C3-C5-N6 1°; C5-N6-O7-C8 -178°; N6-O7-C8-O9 0°; O7-C8-C10-C11 175°; hydrogen bond N12-H···O9 1.97 Å,0.85
3,C1-O2-C3-O4 0°; O2-C3-C5-N6 -1°; C5-N6-O7-C8 180°; N6-O7-C8-O9 179°; O7-C8-C10-C11 -177°; hydrogen bond N12-H···O9 1.96 Å,1.43
4,C1-O2-C3-O4 1°; O2-C3-C5-N6 3°; C5-N6-O7-C8 -175°; N6-O7-C8-O9 176°; O7-C8-C10-C11 93°,7.09

COC(=O)/C=N/OC(=O)CCCl:

conformer,shape,relative energy (kJ/mol)
1,C1-O2-C3-O4 0°; O2-C3-C5-N6 2°; C5-N6-O7-C8 -179°; N6-O7-C8-O9 2°; O7-C8-C10-C11 180°,0.00
2,C1-O2-C3-O4 0°; O2-C3-C5-N6 0°; C5-N6-O7-C8 -179°; N6-O7-C8-O9 -175°; O7-C8-C10-C11 170°,1.33
3,C1-O2-C3-O4 1°; O2-C3-C5-N6 4°; C5-N6-O7-C8 -178°; N6-O7-C8-O9 -178°; O7-C8-C10-C11 -79°,3.54
4,C1-O2-C3-O4 0°; O2-C3-C5-N6 3°; C5-N6-O7-C8 -175°; N6-O7-C8-O9 1°; O7-C8-C10-C11 -45°,4.85

COC(=O)/C=N\OC(=O)CCCl:

conformer,shape,relative energy (kJ/mol)
1,C1-O2-C3-O4 -1°; O2-C3-C5-N6 -163°; C5-N6-O7-C8 -177°; N6-O7-C8-O9 3°; O7-C8-C10-C11 -174°,0.00
2,C1-O2-C3-O4 0°; O2-C3-C5-N6 174°; C5-N6-O7-C8 -178°; N6-O7-C8-O9 2°; O7-C8-C10-C11 -153°,0.67
3,C1-O2-C3-O4 1°; O2-C3-C5-N6 168°; C5-N6-O7-C8 -175°; N6-O7-C8-O9 3°; O7-C8-C10-C11 -147°,0.69
4,C1-O2-C3-O4 3°; O2-C3-C5-N6 115°; C5-N6-O7-C8 -156°; N6-O7-C8-O9 2°; O7-C8-C10-C11 -29°,0.80
5,C1-O2-C3-O4 -1°; O2-C3-C5-N6 -112°; C5-N6-O7-C8 -175°; N6-O7-C8-O9 2°; O7-C8-C10-C11 -177°,1.33

COC(=O)/C=N/OC(=O)CCl:

conformer,shape,relative energy (kJ/mol)
1,C1-O2-C3-O4 0°; O2-C3-C5-N6 0°; C5-N6-O7-C8 180°; N6-O7-C8-O9 -180°; O7-C8-C10-Cl11 -180°,0.00
2,C1-O2-C3-O4 0°; O2-C3-C5-N6 -1°; C5-N6-O7-C8 175°; N6-O7-C8-O9 173°; O7-C8-C10-Cl11 -71°,1.47
3,C1-O2-C3-O4 0°; O2-C3-C5-N6 0°; C5-N6-O7-C8 180°; N6-O7-C8-O9 0°; O7-C8-C10-Cl11 -180°,2.55
4,C1-O2-C3-O4 -1°; O2-C3-C5-N6 -4°; C5-N6-O7-C8 177°; N6-O7-C8-O9 1°; O7-C8-C10-Cl11 66°,2.77

17
COC(=O)/C=N/OC(=O)CCl conformer 1, 0.00 kJ/mol
C 3.107 -1.099 -0.003
O 1.730 -0.698 -0.076
C 0.992 -1.441 -0.895
O 1.395 -2.375 -1.540
C -0.432 -1.016 -0.962
N -0.832 -0.028 -0.266
O -2.196 0.181 -0.493
C -2.710 1.240 0.231
O -3.863 1.488 0.098
C -1.720 1.964 1.118
Cl -2.505 3.284 1.982
H 3.571 -0.407 0.689
H 3.568 -1.033 -0.984
H 3.180 -2.120 0.361
H -1.084 -1.581 -1.617
H -1.292 1.274 1.838
H -0.909 2.366 0.519

17
COC(=O)/C=N/OC(=O)CCl conformer 2, 1.47 kJ/mol
C 1.526 -2.031 2.081
O 0.962 -1.073 1.174
C 1.818 -0.615 0.266
O 2.975 -0.938 0.175
C 1.217 0.370 -0.673
N -0.014 0.675 -0.564
O -0.344 1.626 -1.538
C -1.680 1.942 -1.559
O -2.029 2.840 -2.262
C -2.618 1.114 -0.714
Cl -2.791 -0.504 -1.430
H 0.717 -2.302 2.749
H 1.883 -2.899 1.534
H 2.351 -1.587 2.631
H 1.868 0.792 -1.429
H -3.586 1.598 -0.741
H -2.255 0.990 0.299

17
COC(=O)/C=N/OC(=O)CCl conformer 3, 2.55 kJ/mol
C 0.876 -1.238 3.509
O 0.564 -0.715 2.210
C 0.084 -1.614 1.361
O -0.095 -2.781 1.607
C -0.237 -1.057 0.019
N -0.032 0.176 -0.222
O -0.411 0.441 -1.549
C -0.228 1.764 -1.890
O 0.188 2.613 -1.177
C -0.666 1.885 -3.333
Cl -0.489 3.528 -3.934
H 1.235 -0.390 4.079
H -0.014 -1.663 3.963
H 1.641 -2.005 3.428
H -0.639 -1.752 -0.710
H -1.708 1.589 -3.416
H -0.067 1.217 -3.945

17
COC(=O)/C=N/OC(=O)CCl conformer 4, 2.77 kJ/mol
C -3.711 0.865 0.057
O -2.336 0.463 -0.014
C -1.479 1.469 -0.136
O -1.776 2.636 -0.203
C -0.056 1.035 -0.190
N 0.235 -0.196 -0.041
O 1.630 -0.336 -0.132
C 2.039 -1.623 0.093
O 1.329 -2.551 0.319
C 3.542 -1.685 -0.021
Cl 4.314 -0.748 1.276
H -3.875 1.479 0.939
H -4.275 -0.057 0.119
H -3.984 1.429 -0.830
H 0.685 1.810 -0.344
H 3.848 -2.720 0.077
H 3.871 -1.270 -0.969

COC(=O)/C=N\OC(=O)CCl:

conformer,shape,relative energy (kJ/mol)
1,C1-O2-C3-O4 1°; O2-C3-C5-N6 173°; C5-N6-O7-C8 178°; N6-O7-C8-O9 -1°; O7-C8-C10-Cl11 179°,0.00
2,C1-O2-C3-O4 4°; O2-C3-C5-N6 73°; C5-N6-O7-C8 -168°; N6-O7-C8-O9 2°; O7-C8-C10-Cl11 -57°,0.03
3,C1-O2-C3-O4 1°; O2-C3-C5-N6 148°; C5-N6-O7-C8 169°; N6-O7-C8-O9 -9°; O7-C8-C10-Cl11 -75°,0.87
4,C1-O2-C3-O4 -3°; O2-C3-C5-N6 -62°; C5-N6-O7-C8 -178°; N6-O7-C8-O9 -2°; O7-C8-C10-Cl11 -57°,1.46
5,C1-O2-C3-O4 1°; O2-C3-C5-N6 73°; C5-N6-O7-C8 -176°; N6-O7-C8-O9 3°; O7-C8-C10-Cl11 -174°,1.74

17
COC(=O)/C=N\OC(=O)CCl conformer 1, 0.00 kJ/mol
C -0.288 1.861 -3.137
O -0.474 2.098 -1.735
C -0.124 1.066 -0.953
O 0.318 0.025 -1.357
C -0.371 1.459 0.469
N -0.303 0.745 1.525
O 0.041 -0.575 1.245
C 0.168 -1.328 2.392
O 0.035 -0.936 3.503
C 0.512 -2.725 1.925
Cl 0.748 -3.827 3.275
H -0.905 1.025 -3.458
H 0.755 1.636 -3.343
H -0.591 2.776 -3.629
H -0.651 2.487 0.650
H -0.292 -3.098 1.297
H 1.421 -2.687 1.331

17
COC(=O)/C=N\OC(=O)CCl conformer 2, 0.03 kJ/mol
C 1.554 2.169 -0.628
O 0.462 1.351 -1.079
C -0.701 1.620 -0.497
O -0.907 2.502 0.293
C -1.780 0.684 -0.960
N -1.880 -0.543 -0.636
O -0.798 -0.873 0.214
C -0.673 -2.214 0.412
O -1.346 -3.062 -0.086
C 0.441 -2.466 1.400
Cl 1.980 -1.763 0.854
H 2.417 1.827 -1.185
H 1.702 2.028 0.438
H 1.348 3.216 -0.833
H -2.586 1.074 -1.566
H 0.571 -3.536 1.501
H 0.196 -2.016 2.358

17
COC(=O)/C=N\OC(=O)CCl conformer 3, 0.87 kJ/mol
C -2.059 -2.648 1.075
O -2.039 -1.662 0.031
C -0.821 -1.182 -0.249
O 0.195 -1.532 0.284
C -0.943 -0.187 -1.362
N -0.240 0.859 -1.557
O 0.674 1.050 -0.515
C 1.592 2.020 -0.807
O 1.739 2.547 -1.864
C 2.412 2.286 0.431
Cl 1.450 3.228 1.592
H -1.643 -2.232 1.989
H -3.102 -2.907 1.207
H -1.477 -3.516 0.778
H -1.714 -0.353 -2.102
H 2.696 1.356 0.913
H 3.280 2.872 0.155

17
COC(=O)/C=N\OC(=O)CCl conformer 4, 1.46 kJ/mol
C -1.830 -1.311 -1.665
O -1.571 -0.246 -0.736
C -1.683 -0.598 0.540
O -2.018 -1.682 0.939
C -1.386 0.528 1.485
N -0.286 1.155 1.620
O 0.646 0.688 0.672
C 1.860 1.296 0.797
O 2.140 2.154 1.575
C 2.798 0.746 -0.252
Cl 2.958 -1.019 -0.141
H -2.838 -1.692 -1.527
H -1.115 -2.114 -1.513
H -1.713 -0.870 -2.647
H -2.153 0.791 2.200
H 2.418 0.981 -1.243
H 3.773 1.191 -0.101

COC(=O)/C=N/OC(=O)CNC(C)=O:

conformer,shape,relative energy (kJ/mol)
1,C1-O2-C3-O4 0°; O2-C3-C5-N6 -1°; C5-N6-O7-C8 -180°; N6-O7-C8-O9 0°; O7-C8-C10-N11 180°,0.00
2,C1-O2-C3-O4 0°; O2-C3-C5-N6 1°; C5-N6-O7-C8 178°; N6-O7-C8-O9 179°; O7-C8-C10-N11 -177°,1.40
3,C1-O2-C3-O4 0°; O2-C3-C5-N6 -1°; C5-N6-O7-C8 173°; N6-O7-C8-O9 -5°; O7-C8-C10-N11 167°,3.35
4,C1-O2-C3-O4 0°; O2-C3-C5-N6 0°; C5-N6-O7-C8 171°; N6-O7-C8-O9 -1°; O7-C8-C10-N11 -9°,10.69